## Bond strengths of CSC1CC(=O)N(Cl)C1 (computed, gas phase, 298.15 K, machine-learned potential, ±0.5 kcal/mol)

| bond | radicals formed | bond dissociation enthalpy (kcal/mol) |
| --- | --- | --- |
| Cl-N | CSC1C[N]C(=O)C1 + chlorine atom ([Cl]) | 63.1 |
| C-S | C[S] + O=C1C[CH]CN1Cl | 71.1 |
| C-S | methyl radical ([CH3]) + O=C1CC([S])CN1Cl | 74.6 |
| C-H | CS[C]1CC(=O)N(Cl)C1 + hydrogen atom ([H]) | 92.1 |
| C-H | CSC1[CH]N(Cl)C(=O)C1 + hydrogen atom ([H]) | 92.7 |
| C-H | CSC1[CH]C(=O)N(Cl)C1 + hydrogen atom ([H]) | 94.1 |
| C-H | [CH2]SC1CC(=O)N(Cl)C1 + hydrogen atom ([H]) | 94.2 |